Calculated reaction enthalpies from bond strengths (isolated molecules, 298.15 K, bond dissociation enthalpies in kJ/mol, from a machine-learned potential, ±2 kJ/mol)

C#Cc1cccc(CCC(C)C)c1 + [H][H] → CCC(C)C + C#Cc1ccccc1; broken C-C in C#Cc1cccc(CCC(C)C)c1 432, H-H in [H][H] 435; formed C-H in CCC(C)C 423, C-H in C#Cc1ccccc1 472; ΔH 867 - 895 = -28 kJ/mol

C#Cc1cccc(CCC=O)c1 + [H][H] → C#Cc1cccc(C)c1 + CC=O; broken C-C in C#Cc1cccc(CCC=O)c1 297, H-H in [H][H] 435; formed C-H in C#Cc1cccc(C)c1 376, C-H in CC=O 399; ΔH 732 - 775 = -43 kJ/mol